**Bonds broken and formed (calculated, isolated molecules, 298.15 K, bond dissociation enthalpies in kcal/mol, machine-learned potential, ±0.6 kcal/mol)**

Nc1nccc(OC(F)(F)F)n1 + ClCl → Nc1ncc(Cl)c(OC(F)(F)F)n1 + Cl: ΔH -24.7 kcal/mol
  broken: C-H in Nc1nccc(OC(F)(F)F)n1 118.0, Cl-Cl in ClCl 57.8
  formed: C-Cl in Nc1ncc(Cl)c(OC(F)(F)F)n1 97.5, H-Cl in Cl 103.0